Computed positions (pm), relaxed molecules. Atoms in the order of the SMILES, hydrogens last

# C/N=C(\CCl)Cc1ccco1

Double bond: N2=C3
Aromatic bonds: C7:C8, C7:O11, C8:C9, C9:C10, C10:O11

N2=C3 Z: C1 and C4 on the same side

| atom | x (pm) | y (pm) | z (pm) |
| --- | --- | --- | --- |
| C1 | 307.8 | 15.3 | 124.5 |
| N2 | 227.5 | -17.6 | 7.3 |
| C3 | 105.3 | -48.2 | 23.3 |
| C4 | 32.8 | -50.8 | 155.4 |
| Cl5 | 39.5 | -216.4 | 223.9 |
| C6 | 24.1 | -87.6 | -97.8 |
| C7 | -99.5 | -6.6 | -112.9 |
| C8 | -231.9 | -36.8 | -112.1 |
| C9 | -301.9 | 87.3 | -127.6 |
| C10 | -206.6 | 182.9 | -135.9 |
| O11 | -82.5 | 128.0 | -126.9 |
| H12 | 412.6 | 13.3 | 96.2 |
| H13 | 284.6 | 116.3 | 159.0 |
| H14 | 292.5 | -54.4 | 207.0 |
| H15 | -72.3 | -26.5 | 143.0 |
| H16 | 77.7 | 15.6 | 228.5 |
| H17 | -5.8 | -192.3 | -87.8 |
| H18 | 88.5 | -78.4 | -185.1 |
| H19 | -273.9 | -135.3 | -102.2 |
| H20 | -408.3 | 102.7 | -131.9 |
| H21 | -209.9 | 289.6 | -148.0 |

# CC#C/C=C(\C)C(F)(F)F

Double bond: C4=C5
Triple bond: C2#C3

C4=C5 E: C3 and C7 on opposite sides

| atom | x (pm) | y (pm) | z (pm) |
| --- | --- | --- | --- |
| C1 | 202.1 | -220.5 | 209.6 |
| C2 | 98.1 | -136.3 | 151.8 |
| C3 | 12.3 | -66.3 | 103.6 |
| C4 | -90.6 | 15.6 | 49.2 |
| C5 | -80.4 | 79.2 | -68.3 |
| C6 | 38.1 | 74.4 | -159.2 |
| C7 | -194.9 | 162.7 | -116.7 |
| F8 | -157.2 | 290.2 | -135.7 |
| F9 | -298.7 | 164.6 | -32.9 |
| F10 | -240.4 | 118.4 | -235.0 |
| H11 | 230.3 | -299.6 | 140.3 |
| H12 | 291.0 | -161.7 | 231.9 |
| H13 | 167.5 | -266.6 | 301.8 |
| H14 | -181.2 | 25.8 | 107.3 |
| H15 | 10.3 | 33.0 | -256.0 |
| H16 | 77.5 | 174.6 | -176.3 |
| H17 | 116.0 | 12.6 | -115.4 |